# Bond strengths (computed, isolated molecules, 298.15 K, some bonds left out, from a machine-learned potential, ±2 kJ/mol)

## N#Cc1ccc(C2C=CNC=C2)cc1

{"bond": "C-C", "radicals_formed": "[C]#N + [c]1ccc(C2C=CNC=C2)cc1", "bond_dissociation_enthalpy_kj_per_mol": 564}
{"bond": "C-C", "radicals_formed": "N#Cc1cc[c]cc1 + [CH]1C=CNC=C1", "bond_dissociation_enthalpy_kj_per_mol": 320}
{"bond": "C-H", "radicals_formed": "N#Cc1[c]cc(C2C=CNC=C2)cc1 + hydrogen atom ([H])", "bond_dissociation_enthalpy_kj_per_mol": 477}
{"bond": "C-H", "radicals_formed": "N#Cc1c[c]c(C2C=CNC=C2)cc1 + hydrogen atom ([H])", "bond_dissociation_enthalpy_kj_per_mol": 473}
{"bond": "C-H", "radicals_formed": "N#Cc1ccc([C]2C=CNC=C2)cc1 + hydrogen atom ([H])", "bond_dissociation_enthalpy_kj_per_mol": 270}
{"bond": "C-H", "radicals_formed": "N#Cc1ccc(C2[C]=CNC=C2)cc1 + hydrogen atom ([H])", "bond_dissociation_enthalpy_kj_per_mol": 475}
{"bond": "C-H", "radicals_formed": "N#Cc1ccc(C2C=[C]NC=C2)cc1 + hydrogen atom ([H])", "bond_dissociation_enthalpy_kj_per_mol": 472}
{"bond": "N-H", "radicals_formed": "N#Cc1ccc(C2C=C[N]C=C2)cc1 + hydrogen atom ([H])", "bond_dissociation_enthalpy_kj_per_mol": 347}

## NCC1C=CNC=C1

{"bond": "C-N", "radicals_formed": "amino radical ([NH2]) + [CH2]C1C=CNC=C1", "bond_dissociation_enthalpy_kj_per_mol": 369}
{"bond": "C-C", "radicals_formed": "[CH2]N + [CH]1C=CNC=C1", "bond_dissociation_enthalpy_kj_per_mol": 234}
{"bond": "N-H", "radicals_formed": "[NH]CC1C=CNC=C1 + hydrogen atom ([H])", "bond_dissociation_enthalpy_kj_per_mol": 423}
{"bond": "C-H", "radicals_formed": "N[CH]C1C=CNC=C1 + hydrogen atom ([H])", "bond_dissociation_enthalpy_kj_per_mol": 390}
{"bond": "C-H", "radicals_formed": "NC[C]1C=CNC=C1 + hydrogen atom ([H])", "bond_dissociation_enthalpy_kj_per_mol": 308}
{"bond": "C-H", "radicals_formed": "NCC1[C]=CNC=C1 + hydrogen atom ([H])", "bond_dissociation_enthalpy_kj_per_mol": 473}
{"bond": "C-H", "radicals_formed": "NCC1C=[C]NC=C1 + hydrogen atom ([H])", "bond_dissociation_enthalpy_kj_per_mol": 467}
{"bond": "N-H", "radicals_formed": "NCC1C=C[N]C=C1 + hydrogen atom ([H])", "bond_dissociation_enthalpy_kj_per_mol": 343}

## Nc1ccc(C2C=CNC=C2)cc1

{"bond": "C-N", "radicals_formed": "amino radical ([NH2]) + [c]1ccc(C2C=CNC=C2)cc1", "bond_dissociation_enthalpy_kj_per_mol": 434}
{"bond": "C-C", "radicals_formed": "Nc1cc[c]cc1 + [CH]1C=CNC=C1", "bond_dissociation_enthalpy_kj_per_mol": 316}
{"bond": "N-H", "radicals_formed": "[NH]c1ccc(C2C=CNC=C2)cc1 + hydrogen atom ([H])", "bond_dissociation_enthalpy_kj_per_mol": 375}
{"bond": "C-H", "radicals_formed": "Nc1[c]cc(C2C=CNC=C2)cc1 + hydrogen atom ([H])", "bond_dissociation_enthalpy_kj_per_mol": 471}
{"bond": "C-H", "radicals_formed": "Nc1c[c]c(C2C=CNC=C2)cc1 + hydrogen atom ([H])", "bond_dissociation_enthalpy_kj_per_mol": 473}
{"bond": "C-H", "radicals_formed": "Nc1ccc(C2[C]=CNC=C2)cc1 + hydrogen atom ([H])", "bond_dissociation_enthalpy_kj_per_mol": 474}
{"bond": "C-H", "radicals_formed": "Nc1ccc(C2C=[C]NC=C2)cc1 + hydrogen atom ([H])", "bond_dissociation_enthalpy_kj_per_mol": 468}
{"bond": "N-H", "radicals_formed": "Nc1ccc(C2C=C[N]C=C2)cc1 + hydrogen atom ([H])", "bond_dissociation_enthalpy_kj_per_mol": 340}